Reaction energies (computed, isolated molecules, 298.15 K, ±1.8 to 4 kJ/mol)

reaction	ΔH (kJ/mol)	ΔG (kJ/mol)	log10 K
CC(Nc1ccncc1)C1CO1 + O=CO ⇌ O=C(O)C(Nc1ccncc1)C1CO1 + C	-28	-19	3.4
O=C(O)C(Nc1ccncc1[N+](=O)[O-])C1CO1 + O ⇌ O=C(O)C(Nc1ccncc1)C1CO1 + O[N+](=O)[O-]	117	110	-19.3
CC1CO1 + O=C(O)CNc1ccncc1 ⇌ O=C(O)C(Nc1ccncc1)C1CO1 + C	-15	-3	0.6
O=C(O)C(Cl)(Nc1ccncc1)C1CO1 + Cl ⇌ O=C(O)C(Nc1ccncc1)C1CO1 + ClCl	108	104	-18.2
O=C(O)C(Nc1ccncc1Cl)C1CO1 + Cl ⇌ O=C(O)C(Nc1ccncc1)C1CO1 + ClCl	121	118	-20.6
O=C(O)C(Nc1ccnc(Cl)c1)C1CO1 + Cl ⇌ O=C(O)C(Nc1ccncc1)C1CO1 + ClCl	127	125	-21.9
O=C(O)C(Nc1ccnc([N+](=O)[O-])c1)C1CO1 + O ⇌ O=C(O)C(Nc1ccncc1)C1CO1 + O[N+](=O)[O-]	121	115	-20.1
CNC(=O)C(Nc1ccncc1)C1CO1 + O ⇌ O=C(O)C(Nc1ccncc1)C1CO1 + CN	42	38	-6.7
O=C(O)CNC(Cl)(OC(F)(F)F)C(=O)O + Cl ⇌ O=C(O)CNC(OC(F)(F)F)C(=O)O + ClCl	103	97	-16.9
CNC(=O)C(NCC(=O)O)OC(F)(F)F + O ⇌ O=C(O)CNC(OC(F)(F)F)C(=O)O + CN	40	36	-6.3
CNC(=O)CNC(OC(F)(F)F)C(=O)O + O ⇌ O=C(O)CNC(OC(F)(F)F)C(=O)O + CN	30	24	-4.3
CC(=O)O + O=C(O)CNCOC(F)(F)F ⇌ O=C(O)CNC(OC(F)(F)F)C(=O)O + C	3	13	-2.3
O=C(O)CNCOC(F)(F)F + O=C=O ⇌ O=C(O)CNC(OC(F)(F)F)C(=O)O	41	85	-14.8
CNC(OC(F)(F)F)C(=O)O + O=C=O ⇌ O=C(O)CNC(OC(F)(F)F)C(=O)O	30	75	-13.2
CC(NCC(=O)O)OC(F)(F)F + O=CO ⇌ O=C(O)CNC(OC(F)(F)F)C(=O)O + C	-3	3	-0.6
COC(=O)C(NCC(=O)O)OC(F)(F)F + O ⇌ O=C(O)CNC(OC(F)(F)F)C(=O)O + CO	20	13	-2.3
COC(O)C(Nc1ccc(F)cc1)C(=O)O ⇌ O=CC(Nc1ccc(F)cc1)C(=O)O + CO	52	-2	0.4
O=CC(Nc1ccc(F)c(Cl)c1)C(=O)O + Cl ⇌ O=CC(Nc1ccc(F)cc1)C(=O)O + ClCl	110	107	-18.7
O=CC(Nc1ccc(F)cc1[N+](=O)[O-])C(=O)O + O ⇌ O=CC(Nc1ccc(F)cc1)C(=O)O + O[N+](=O)[O-]	112	108	-18.9
C=O + CC(Nc1ccc(F)cc1)C(=O)O ⇌ O=CC(Nc1ccc(F)cc1)C(=O)O + C	-40	-33	5.8
O=C(O)C(CO)Nc1ccc(F)cc1 ⇌ O=CC(Nc1ccc(F)cc1)C(=O)O + [H][H]	79	43	-7.6
COC(=O)C(C=O)Nc1ccc(F)cc1 + O ⇌ O=CC(Nc1ccc(F)cc1)C(=O)O + CO	15	12	-2.2
O=CC(Nc1ccc(F)c([N+](=O)[O-])c1)C(=O)O + O ⇌ O=CC(Nc1ccc(F)cc1)C(=O)O + O[N+](=O)[O-]	90	86	-15.0
O=CCNc1ccc(F)cc1 + O=C=O ⇌ O=CC(Nc1ccc(F)cc1)C(=O)O	28	76	-13.3
BrC1COC(Br)C1 ⇌ BrC1C=COC1 + Br	62	17	-3.0
c1ccoc1 + Br ⇌ BrC1C=COC1	3	44	-7.8
BrC1CCOC1 ⇌ BrC1C=COC1 + [H][H]	99	63	-11.1
NC1C=COC1 + Br ⇌ BrC1C=COC1 + N	-21	-23	4.0
ClC1COCC1Br ⇌ BrC1C=COC1 + Cl	37	-8	1.3
BrC1COC(Br)C1Br ⇌ BrC1C=COC1 + BrBr	99	51	-8.9
OC1CC(Br)CO1 ⇌ BrC1C=COC1 + O	56	10	-1.8
ClC1CC(Br)CO1 ⇌ BrC1C=COC1 + Cl	55	11	-2.0